**Calculated dissociation curves (isolated molecules, molecules kept rigid in the shapes that they have in contact, zero with the same shapes far apart, machine-learned potential, ±0.1 kcal/mol)**

**C=C[C@@H](C)CN and Cl (hydrogen chloride), N···H**

distance (Å)	interaction energy (kcal/mol)
1.24	-4.2
1.44	-11.0
1.64	-12.4
1.84	-11.6
2.04	-10.1
2.34	-7.6
2.64	-5.6
3.14	-3.2
3.64	-1.9
4.64	-0.8
5.64	-0.4
7.64	-0.1

**Clc1ccccc1 (chlorobenzene) and NN (hydrazine), Cl···N**

distance (Å)	interaction energy (kcal/mol)
3.13	-2.6
3.33	-3.9
3.53	-4.2
3.73	-4.0
3.93	-3.6
4.23	-2.9
4.53	-2.2
5.03	-1.4
5.53	-0.9
6.53	-0.4
7.53	-0.2
9.53	-0.1

**C[C@@H](O)CC=O and O=c1cccc[nH]1 (2-pyridone), H···O**

distance (Å)	interaction energy (kcal/mol)
1.42	-5.2
1.62	-11.5
1.82	-12.9
2.02	-12.2
2.22	-10.6
2.52	-8.0
2.82	-5.9
3.32	-3.4
3.82	-1.9
4.82	-0.7
5.82	-0.3
7.82	-0.1